Torsional energies of C=NCC(F)F (computed, isolated molecules, the rest relaxed at each angle, atoms numbered as in the SMILES, hydrogens last, machine-learned potential, ±0.1 kcal/mol)

{"c1_n2_c3_c4_angle_degrees": 0, "energy_kcal_per_mol": 3.3}
{"c1_n2_c3_c4_angle_degrees": 30, "energy_kcal_per_mol": 3.4}
{"c1_n2_c3_c4_angle_degrees": 60, "energy_kcal_per_mol": 3.2}
{"c1_n2_c3_c4_angle_degrees": 90, "energy_kcal_per_mol": 0.9}
{"c1_n2_c3_c4_angle_degrees": 120, "energy_kcal_per_mol": 0.0}
{"c1_n2_c3_c4_angle_degrees": 150, "energy_kcal_per_mol": 0.8}
{"c1_n2_c3_c4_angle_degrees": 180, "energy_kcal_per_mol": 2.1}
{"c1_n2_c3_c4_angle_degrees": 210, "energy_kcal_per_mol": 0.8}
{"c1_n2_c3_c4_angle_degrees": 240, "energy_kcal_per_mol": 0.0}
{"c1_n2_c3_c4_angle_degrees": 270, "energy_kcal_per_mol": 0.9}
{"c1_n2_c3_c4_angle_degrees": 300, "energy_kcal_per_mol": 3.2}
{"c1_n2_c3_c4_angle_degrees": 330, "energy_kcal_per_mol": 3.4}